# Bonds broken and formed (calculated, gas phase, 298.15 K, bond dissociation enthalpies in kJ/mol, ±2 kJ/mol)

FCC=CCC(F)(F)F + Cl (hydrogen chloride) -> FC(F)(F)CC=CCCl + F (hydrogen fluoride); broken C-F in FCC=CCC(F)(F)F 406.2, Cl-H in Cl (hydrogen chloride) 431.1; formed C-Cl in FC(F)(F)CC=CCCl 290.6, F-H in F (hydrogen fluoride) 570.3; ΔH 837.3 - 860.9 = -23.6 kJ/mol

C=Cc1csc(Cl)n1 + BrBr (bromine) -> Clc1nc(Br)cs1 + C=CBr; broken C-C in C=Cc1csc(Cl)n1 503.4, Br-Br in BrBr (bromine) 192.5; formed C-Br in Clc1nc(Br)cs1 341.8, C-Br in C=CBr 333.9; ΔH 695.9 - 675.7 = 20.2 kJ/mol